Reaction enthalpies from bond strengths (computed, isolated molecules, 298.15 K, bond dissociation enthalpies in kcal/mol, from a machine-learned potential, ±0.5 kcal/mol):

NC(=O)c1ccc(C=O)cn1 + Br -> O=CBr + NC(=O)c1ccccn1: ΔH 4.2 kcal/mol
  broken: C-C in NC(=O)c1ccc(C=O)cn1 98.5, Br-H in Br 87.2
  formed: C-Br in O=CBr 67.7, C-H in NC(=O)c1ccccn1 113.8